Effects of one substituent (calculated, gas phase, 298.15 K, from a machine-learned potential, ±0.03 eV)

Addition of methanol to the carbonyl group with CO

{"substituent": "dihydroxyboryl", "molecule": "NC(=O)C(=O)B(O)O", "product": "COC(O)(B(O)O)C(N)=O", "reaction_enthalpy_ev": -0.525}
{"substituent": "methyl", "molecule": "CC(=O)C(N)=O", "product": "COC(C)(O)C(N)=O", "reaction_enthalpy_ev": -0.477}
{"substituent": "4-methylphenyl", "molecule": "Cc1ccc(C(=O)C(N)=O)cc1", "product": "COC(O)(C(N)=O)c1ccc(C)cc1", "reaction_enthalpy_ev": -0.427}
{"substituent": "vinyl", "molecule": "C=CC(=O)C(N)=O", "product": "C=CC(O)(OC)C(N)=O", "reaction_enthalpy_ev": -0.394}
{"substituent": "cyclopropyl", "molecule": "NC(=O)C(=O)C1CC1", "product": "COC(O)(C(N)=O)C1CC1", "reaction_enthalpy_ev": -0.371}

Deprotonation enthalpy

{"substituent": "formyl", "molecule": "COC(=O)c1cccc(NCC=O)c1", "product": "COC(=O)c1cccc(N[CH-]C=O)c1", "deprotonation_enthalpy_ev": 15.133}
{"substituent": "carboxy", "molecule": "COC(=O)c1cccc(NCC(=O)O)c1", "product": "COC(=O)c1cccc(N[CH-]C(=O)O)c1", "deprotonation_enthalpy_ev": 15.423}
{"substituent": "methoxycarbonyl", "molecule": "COC(=O)CNc1cccc(C(=O)OC)c1", "product": "COC(=O)[CH-]Nc1cccc(C(=O)OC)c1", "deprotonation_enthalpy_ev": 15.560}
{"substituent": "cyano", "molecule": "COC(=O)c1cccc(NCC#N)c1", "product": "COC(=O)c1cccc(N[CH-]C#N)c1", "deprotonation_enthalpy_ev": 15.576}
{"substituent": "carbamoyl", "molecule": "COC(=O)c1cccc(NCC(N)=O)c1", "product": "COC(=O)c1cccc(N[CH-]C(N)=O)c1", "deprotonation_enthalpy_ev": 15.760}

Proton affinity

{"substituent": "methylsulfonyl", "molecule": "CC(=O)c1ccc2ccc(S(C)(=O)=O)nc2c1", "product": "CC(=O)c1ccc2ccc(S(C)(=O)=O)[nH+]c2c1", "proton_affinity_ev": 9.451}
{"substituent": "methoxy", "molecule": "COc1ccc2ccc(C(C)=O)cc2n1", "product": "COc1ccc2ccc(C(C)=O)cc2[nH+]1", "proton_affinity_ev": 9.734}
{"substituent": "ethynyl", "molecule": "C#Cc1ccc2ccc(C(C)=O)cc2n1", "product": "C#Cc1ccc2ccc(C(C)=O)cc2[nH+]1", "proton_affinity_ev": 9.761}
{"substituent": "vinyl", "molecule": "C=Cc1ccc2ccc(C(C)=O)cc2n1", "product": "C=Cc1ccc2ccc(C(C)=O)cc2[nH+]1", "proton_affinity_ev": 9.886}
{"substituent": "acetamido", "molecule": "CC(=O)Nc1ccc2ccc(C(C)=O)cc2n1", "product": "CC(=O)Nc1ccc2ccc(C(C)=O)cc2[nH+]1", "proton_affinity_ev": 10.051}